Calculated positions (Å) and forces (meV/Å, ±9), a distorted molecule. Atoms in the order of the SMILES, hydrogens last

C/C(=C/N)c1ccc(F)cc1

Energy above the relaxed shape: 9661 meV

atom,x (Å),y (Å),z (Å),Fx (meV/Å),Fy (meV/Å),Fz (meV/Å)
C1,-0.159,-2.107,-1.428,-1530,-4206,4237
C2,-0.619,-1.084,-0.481,-6509,-1255,3733
C3,-1.977,-1.210,-0.055,2367,2924,1133
N4,-2.607,-0.237,0.873,-6059,-6513,-799
C5,0.142,-0.035,0.169,2562,-4452,-15874
C6,1.095,0.452,-0.820,2854,4955,-1263
C7,1.938,1.586,-0.544,-94,-2639,-707
C8,1.876,1.853,0.849,22969,15493,-24653
F9,2.699,3.060,1.083,-715,-1671,352
C10,1.206,1.506,1.598,-20679,-12830,20002
C11,0.288,0.484,1.228,220,3985,11490
H12,-0.890,-3.014,-1.511,716,2382,-1085
H13,0.665,-2.714,-1.079,701,-59,1175
H14,0.354,-1.612,-2.093,1493,1924,-5258
H15,-2.529,-2.079,-0.204,-988,-1154,-757
H16,-2.180,0.550,0.765,3030,6210,-541
H17,-3.767,-0.027,0.755,4485,-1168,18
H18,1.144,0.435,-1.887,-901,-1622,-714
H19,2.686,2.136,-1.292,-2018,-1464,1893
H20,1.192,1.871,2.506,-307,1559,4459
H21,-0.327,0.023,1.892,-1597,-397,3156

Bond to hydrogen, length, relaxed length, force on H away from its neighbour:
C1–H12 1.168 1.088 -2221
C1–H13 1.081 1.091 947
C1–H14 0.975 1.092 5349
C3–H15 1.040 1.082 1597
N4–H16 0.902 1.009 6918
N4–H17 1.185 1.007 -4600
C6–H18 1.068 1.080 698
C7–H19 1.192 1.081 -3129
C10–H20 0.979 1.080 4723
C11–H21 1.016 1.082 3210